Calculated acidities of C=CCC=NC(C)=O (gas phase, 298.15 K, ±1.9 kJ/mol)

| ion formed | atom | deprotonation enthalpy (kJ/mol) |
| --- | --- | --- |
| C=CCC=NC([CH2-])=O | C | 1519.2 |